# Calculated deprotonation enthalpies (gas phase, 298.15 K, ±0.5 kcal/mol)

## C#Cc1cccc(CCNC(C)=O)c1

{"ion_formed": "C#Cc1cccc(CC[N-]C(C)=O)c1", "atom": "N", "deprotonation_enthalpy_kcal_per_mol": 355.2}
{"ion_formed": "[C-]#Cc1cccc(CCNC(C)=O)c1", "atom": "C", "deprotonation_enthalpy_kcal_per_mol": 366.5}
{"ion_formed": "C#Cc1cccc(CCNC([CH2-])=O)c1", "atom": "C", "deprotonation_enthalpy_kcal_per_mol": 370.9}

## NCNC(=O)C(N)C=O

{"ion_formed": "NCNC(=O)[C-](N)C=O", "atom": "C", "deprotonation_enthalpy_kcal_per_mol": 341.0}
{"ion_formed": "NC[N-]C(=O)C(N)C=O", "atom": "N", "deprotonation_enthalpy_kcal_per_mol": 348.0}
{"ion_formed": "[NH-]CNC(=O)C(N)C=O", "atom": "N", "deprotonation_enthalpy_kcal_per_mol": 380.2}